# Computed conformers (isolated molecules, atoms numbered as in the SMILES, hydrogens last, ±0.1 kcal/mol)

## CC(=O)N[C@H]1C[C@H](CN)CO1

| conformer | shape | ΔE (kcal/mol) |
| --- | --- | --- |
| 1 | C1-C2-N4-C5 173°; C2-N4-C5-C6 78°; C6-C7-C8-N9 -176°; C7-C8-N9-H22 175° | 0.00 |
| 2 | C1-C2-N4-C5 171°; C2-N4-C5-C6 79°; C6-C7-C8-N9 68°; C7-C8-N9-H22 177° | 0.31 |
| 3 | C1-C2-N4-C5 174°; C2-N4-C5-C6 79°; C6-C7-C8-N9 -180°; C7-C8-N9-H22 70° | 0.41 |
| 4 | C1-C2-N4-C5 170°; C2-N4-C5-C6 72°; C6-C7-C8-N9 180°; C7-C8-N9-H22 170° | 0.41 |
| 5 | C1-C2-N4-C5 171°; C2-N4-C5-C6 79°; C6-C7-C8-N9 -179°; C7-C8-N9-H22 60° | 0.71 |

## CC(=O)N[C@H]1C[C@@H](CN)CO1

| conformer | shape | ΔE (kcal/mol) |
| --- | --- | --- |
| 1 | C1-C2-N4-C5 -171°; C2-N4-C5-C6 -59°; C6-C7-C8-N9 -65°; C7-C8-N9-H22 -176° | 0.00 |
| 2 | C1-C2-N4-C5 -170°; C2-N4-C5-C6 -58°; C6-C7-C8-N9 -180°; C7-C8-N9-H22 -70° | 0.00 |
| 3 | C1-C2-N4-C5 172°; C2-N4-C5-C6 77°; C6-C7-C8-N9 176°; C7-C8-N9-H22 -175° | 0.20 |
| 4 | C1-C2-N4-C5 -171°; C2-N4-C5-C6 -56°; C6-C7-C8-N9 65°; C7-C8-N9-H22 73° | 0.34 |
| 5 | C1-C2-N4-C5 -14°; C2-N4-C5-C6 172°; C6-C7-C8-N9 178°; C7-C8-N9-H22 -176° | 0.50 |